Calculated positions (Å) and forces (eV/Å, ±0.009), a distorted molecule. Atoms in the order of the SMILES, hydrogens last

COC[C@H]1N[C@@H]1F:

Energy above the relaxed shape: 0.722 eV

atom x y z Fx Fy Fz
C1 1.019 -1.346 1.517 -1.058 -3.788 -4.829
O2 0.405 -0.319 0.770 0.162 0.197 1.104
C3 -0.042 -0.674 -0.522 1.904 -0.574 0.832
C4 -0.740 0.527 -1.056 0.018 -2.609 -2.628
N5 -1.570 1.342 -0.227 0.044 1.485 -1.749
C6 -0.274 1.829 -0.763 0.392 2.798 0.843
F7 -0.319 2.872 -1.744 -0.152 -1.753 1.577
H8 1.346 -1.037 2.412 0.933 1.485 3.110
H9 0.341 -2.287 1.636 0.686 1.676 0.003
H10 1.889 -1.780 0.917 -0.724 0.671 0.761
H11 -0.692 -1.531 -0.410 -0.447 -0.288 -0.311
H12 0.874 -0.998 -1.119 -1.192 0.500 0.247
H13 -1.097 0.286 -2.089 -0.050 0.655 0.907
H14 -1.491 1.118 0.729 0.345 -0.272 1.251
H15 0.533 2.020 -0.010 -0.862 -0.182 -1.116